Vibrations (calculated, gas phase, harmonic)

**CC(=O)CCC(=O)C[C@H](O)CF, C8H13FO3**

Vibrational wavenumbers, cm⁻¹: 39, 59, 70, 103, 126, 138, 160, 165, 228, 252, 293, 331, 387, 441, 449, 465, 496, 565, 593, 656, 674, 751, 792, 851, 882, 926, 951, 995, 1026, 1038, 1067, 1086, 1094, 1129, 1183, 1192, 1217, 1239, 1256, 1272, 1289, 1336, 1376, 1389, 1405, 1418, 1436, 1446, 1461, 1470, 1474, 1482, 1486, 1518, 1759, 1764, 3042, 3046, 3051, 3061, 3067, 3080, 3095, 3109, 3118, 3129, 3131, 3168, 3673
Zero-point energy: 130.0 kcal/mol
Entropy at 298.15 K (vibrations below 60 cm^-1 counted as 60): 476.0 J/(mol K)
Rotational constants (GHz): 1.453, 0.575, 0.549

**COS(=O)(=O)OCC=O, C3H6O5S**

Vibrational wavenumbers, cm⁻¹: 42, 54, 101, 137, 166, 243, 266, 293, 389, 421, 492, 561, 571, 635, 735, 790, 848, 1038, 1058, 1081, 1106, 1189, 1207, 1236, 1284, 1353, 1413, 1458, 1473, 1485, 1502, 1515, 1793, 2984, 3071, 3082, 3148, 3165, 3194
Zero-point energy: 66.6 kcal/mol
Entropy at 298.15 K (vibrations below 60 cm^-1 counted as 60): 410.3 J/(mol K)
Rotational constants (GHz): 3.042, 0.911, 0.834

**N#C[C@]1(CSc2ccccc2N)CCCC[C@](F)([N+](=O)[O-])C1, C15H18FN3O2S**

Vibrational wavenumbers, cm⁻¹: 26, 40, 62, 65, 71, 88, 104, 125, 139, 165, 199, 216, 219, 236, 268, 270, 294, 307, 330, 347, 371, 379, 383, 388, 419, 452, 468, 473, 500, 535, 539, 557, 575, 585, 609, 688, 698, 725, 736, 750, 760, 766, 802, 827, 848, 853, 862, 872, 894, 917, 957, 959, 978, 989, 1022, 1033, 1044, 1073, 1076, 1101, 1110, 1118, 1146, 1165, 1172, 1177, 1221, 1227, 1260, 1274, 1282, 1297, 1317, 1327, 1338, 1340, 1351, 1378, 1385, 1395, 1401, 1409, 1417, 1457, 1482, 1485, 1491, 1493, 1506, 1509, 1522, 1619, 1624, 1634, 1657, 2282, 3034, 3043, 3047, 3054, 3064, 3085, 3088, 3096, 3097, 3112, 3139, 3149, 3176, 3182, 3198, 3214, 3569, 3685
Zero-point energy: 200.6 kcal/mol
Entropy at 298.15 K (vibrations below 60 cm^-1 counted as 60): 614.4 J/(mol K)
Rotational constants (GHz): 0.383, 0.266, 0.203

**c1ncc(OC[C@H]2CCC[C@@H]3CC[C@H]4NCCC[C@H]4[C@@H]3CC2)[nH]1, C19H31N3O**

Vibrational wavenumbers, cm⁻¹: 22, 33, 40, 72, 73, 94, 110, 144, 170, 175, 191, 209, 226, 238, 251, 265, 295, 311, 329, 338, 376, 384, 396, 406, 423, 460, 474, 488, 522, 539, 559, 615, 628, 666, 669, 674, 732, 741, 770, 782, 783, 800, 802, 824, 840, 862, 880, 899, 913, 923, 932, 942, 962, 973, 992, 1002, 1015, 1021, 1031, 1038, 1050, 1062, 1073, 1087, 1098, 1100, 1104, 1118, 1126, 1133, 1142, 1143, 1148, 1163, 1180, 1182, 1196, 1215, 1238, 1239, 1248, 1259, 1272, 1281, 1285, 1287, 1293, 1307, 1310, 1320, 1326, 1330, 1340, 1349, 1356, 1366, 1371, 1375, 1380, 1385, 1390, 1392, 1395, 1397, 1404, 1408, 1414, 1418, 1421, 1428, 1473, 1484, 1488, 1490, 1490, 1492, 1495, 1502, 1504, 1505, 1513, 1514, 1519, 1535, 1637, 2978, 2987, 3000, 3003, 3003, 3014, 3014, 3018, 3019, 3021, 3024, 3028, 3032, 3035, 3040, 3044, 3052, 3059, 3063, 3064, 3066, 3073, 3075, 3084, 3086, 3088, 3094, 3264, 3276, 3504, 3678
Zero-point energy: 307.4 kcal/mol
Entropy at 298.15 K (vibrations below 60 cm^-1 counted as 60): 616.5 J/(mol K)
Rotational constants (GHz): 0.792, 0.085, 0.082

**CC(=O)NC(C)(C)CC(N)=O, C7H14N2O2**

Vibrational wavenumbers, cm⁻¹: 52, 63, 81, 127, 138, 165, 194, 251, 280, 304, 308, 332, 396, 422, 441, 452, 466, 486, 560, 615, 630, 654, 725, 843, 894, 922, 939, 954, 976, 1012, 1048, 1050, 1061, 1107, 1179, 1220, 1257, 1284, 1323, 1326, 1400, 1405, 1409, 1426, 1477, 1486, 1493, 1496, 1497, 1508, 1520, 1557, 1634, 1723, 1756, 3034, 3039, 3054, 3076, 3114, 3119, 3131, 3136, 3139, 3142, 3160, 3568, 3642, 3710
Zero-point energy: 134.9 kcal/mol
Entropy at 298.15 K (vibrations below 60 cm^-1 counted as 60): 460.9 J/(mol K)
Rotational constants (GHz): 1.265, 1.034, 0.757